Conformers, calculated (gas phase, atoms numbered as in the SMILES, hydrogens last, machine-learned potential, ±0.1 kcal/mol)

Oc1cc[nH]c1/C=N\C[C@@H](c1nnns1)c1nncc2snnc12

conformer: shape | energy above the lowest (kcal/mol)
- 1: H25-O1-C2-C3 -5°; N5-C6-C7-N8 -15°; C7-N8-C9-C10 87°; N8-C9-C10-C11 66°; C9-C10-C11-N12 154°; hydrogen bond N5-H···N17 2.13 Å | 0.00
- 2: H25-O1-C2-C3 2°; N5-C6-C7-N8 1°; C7-N8-C9-C10 179°; N8-C9-C10-C11 61°; C9-C10-C11-N12 130° | 0.11
- 3: H25-O1-C2-C3 -8°; N5-C6-C7-N8 -27°; C7-N8-C9-C10 130°; N8-C9-C10-C11 -82°; C9-C10-C11-N12 -18°; hydrogen bond N5-H···N12 1.99 Å | 1.92
- 4: H25-O1-C2-C3 -1°; N5-C6-C7-N8 -2°; C7-N8-C9-C10 -179°; N8-C9-C10-C11 175°; C9-C10-C11-N12 2° | 3.11

OC[C@@H](O)[C@H](O)CCl

- 1: H9-O1-C2-C3 56°; O1-C2-C3-O4 -65°; C2-C3-O4-H13 163°; C2-C3-C5-O6 -173°; C3-C5-O6-H15 -77°; hydrogen bond O4-H···O6 2.21 Å | 0.00
- 2: H9-O1-C2-C3 55°; O1-C2-C3-O4 -64°; C2-C3-O4-H13 167°; C2-C3-C5-O6 -176°; C3-C5-O6-H15 179°; hydrogen bond O4-H···O6 2.17 Å | 0.09
- 3: H9-O1-C2-C3 171°; O1-C2-C3-O4 -71°; C2-C3-O4-H13 83°; C2-C3-C5-O6 -76°; C3-C5-O6-H15 59°; hydrogen bond O4-H···O6 2.21 Å; hydrogen bond O6-H···O1 1.95 Å | 0.57
- 4: H9-O1-C2-C3 59°; O1-C2-C3-O4 -58°; C2-C3-O4-H13 161°; C2-C3-C5-O6 -68°; C3-C5-O6-H15 41°; hydrogen bond O6-H···O1 1.99 Å | 1.57
- 5: H9-O1-C2-C3 -170°; O1-C2-C3-O4 167°; C2-C3-O4-H13 165°; C2-C3-C5-O6 -171°; C3-C5-O6-H15 -178°; hydrogen bond O4-H···O6 2.11 Å | 1.87

COC(=O)[C@@H]1C[C@@H](S(C)(=O)=O)C[C@@H]1O

- 1: C1-O2-C3-O4 -1°; O2-C3-C5-C6 -71°; C6-C7-S8-C9 180°; C12-C13-O14-H28 -168°; hydrogen bond O14-H···O4 2.00 Å | 0.00
- 2: C1-O2-C3-O4 -1°; O2-C3-C5-C6 -69°; C6-C7-S8-C9 -69°; C12-C13-O14-H28 -170°; hydrogen bond O14-H···O4 2.03 Å | 0.30
- 3: C1-O2-C3-O4 -2°; O2-C3-C5-C6 153°; C6-C7-S8-C9 -180°; C12-C13-O14-H28 176° | 2.47

COC(=O)[C@@H]1C[C@H](S(C)(=O)=O)C[C@H]1O

- 1: C1-O2-C3-O4 0°; O2-C3-C5-C6 -36°; C6-C7-S8-C9 173°; C12-C13-O14-H28 177°; hydrogen bond O14-H···O4 2.23 Å | 0.00
- 2: C1-O2-C3-O4 0°; O2-C3-C5-C6 -37°; C6-C7-S8-C9 63°; C12-C13-O14-H28 179°; hydrogen bond O14-H···O4 2.26 Å | 0.28
- 3: C1-O2-C3-O4 5°; O2-C3-C5-C6 163°; C6-C7-S8-C9 51°; C12-C13-O14-H28 -163° | 0.62
- 4: C1-O2-C3-O4 1°; O2-C3-C5-C6 -162°; C6-C7-S8-C9 -66°; C12-C13-O14-H28 -179° | 1.37

CSN1CCC(F)CC1

- 1: C1-S2-N3-C4 66°; S2 on N3 equatorial; F7 on C6 axial | 0.00
- 2: C1-S2-N3-C4 108°; S2 on N3 equatorial; F7 on C6 axial | 1.41
- 3: C1-S2-N3-C4 116°; S2 on N3 axial; F7 on C6 equatorial | 1.86
- 4: C1-S2-N3-C4 70° | 6.62
- 5: C1-S2-N3-C4 -125° | 7.85

CS/C(=C/C(C)=O)C1CC1

- 1: C1-S2-C3-C4 -120°; C3-C4-C5-C6 179°; S2-C3-C8-C9 77° | 0.00
- 2: C1-S2-C3-C4 122°; C3-C4-C5-C6 1°; S2-C3-C8-C9 -82° | 1.98
- 3: C1-S2-C3-C4 -148°; C3-C4-C5-C6 50°; S2-C3-C8-C9 -154° | 2.45